## Reaction enthalpies from bond strengths, calculated (isolated molecules, 298.15 K, bond dissociation enthalpies in kJ/mol, ±2 kJ/mol)

COc1ccc(C=C=CCC(C)=O)cc1 + hydrogen chloride, Cl → COc1ccc(C=C=CC(Cl)C(C)=O)cc1 + hydrogen, [H][H]; broken C-H in COc1ccc(C=C=CCC(C)=O)cc1 340, Cl-H in hydrogen chloride, Cl 431; formed C-Cl in COc1ccc(C=C=CC(Cl)C(C)=O)cc1 265, H-H in hydrogen, [H][H] 435; ΔH 771 - 700 = 71 kJ/mol

COc1ccc(C(=O)C(=O)F)cc1 + methane, C → fluoromethane, CF + COc1ccc(C(=O)C=O)cc1; broken F-C in COc1ccc(C(=O)C(=O)F)cc1 479, C-H in methane, C 438; formed F-C in fluoromethane, CF 461, C-H in COc1ccc(C(=O)C=O)cc1 362; ΔH 917 - 823 = 94 kJ/mol

CSc1nc2ccc(O)cc2[nH]1 + chlorine, ClCl → CSc1nc2c(Cl)cc(O)cc2[nH]1 + hydrogen chloride, Cl; broken C-H in CSc1nc2ccc(O)cc2[nH]1 479, Cl-Cl in chlorine, ClCl 242; formed C-Cl in CSc1nc2c(Cl)cc(O)cc2[nH]1 409, H-Cl in hydrogen chloride, Cl 431; ΔH 721 - 840 = -119 kJ/mol